Acidities (calculated, isolated molecules, 298.15 K, machine-learned potential, ±2 kJ/mol):

**O=NOC1CC(O)CO1**

| ion formed | atom | deprotonation enthalpy (kJ/mol) |
| --- | --- | --- |
| O=NOC1CC([O-])CO1 | O | 1520.3 |

**O=P(O)(O)C1CC(C(F)(F)F)CO1**

| ion formed | atom | deprotonation enthalpy (kJ/mol) |
| --- | --- | --- |
| O=P([O-])(O)C1CC(C(F)(F)F)CO1 | O | 1342.9 |

**O=P(O)(O)OC1CC(O)CO1**

| ion formed | atom | deprotonation enthalpy (kJ/mol) |
| --- | --- | --- |
| O=P([O-])(O)OC1CC(O)CO1 | O | 1343.6 |

**O=S(=O)(O)OC1CCCO1**

| ion formed | atom | deprotonation enthalpy (kJ/mol) |
| --- | --- | --- |
| O=S(=O)([O-])OC1CCCO1 | O | 1318.5 |